Computed conformers of N#CC1(C(=O)NC(=O)O[C@H]2CNCO2)CCCCC1 (gas phase, atoms numbered as in the SMILES, hydrogens last, ±0.1 kcal/mol)

conformer: shape, relative energy (kcal/mol)
1: C2-C3-C4-O5 -130°; C3-C4-N6-C7 177°; C4-N6-C7-O8 -6°; N6-C7-O9-C10 177°; C7-O9-C10-C11 76°; C2 on C3 equatorial; C4 on C3 axial, 0.00
2: C2-C3-C4-O5 136°; C3-C4-N6-C7 -178°; C4-N6-C7-O8 4°; N6-C7-O9-C10 177°; C7-O9-C10-C11 74°; C2 on C3 equatorial; C4 on C3 axial, 0.21
3: C2-C3-C4-O5 -128°; C3-C4-N6-C7 5°; C4-N6-C7-O8 177°; N6-C7-O9-C10 179°; C7-O9-C10-C11 80°; hydrogen bond N12-H···N1 2.22 Å, 1.34
4: C2-C3-C4-O5 132°; C3-C4-N6-C7 -175°; C4-N6-C7-O8 8°; N6-C7-O9-C10 -175°; C7-O9-C10-C11 -62°; C2 on C3 equatorial; C4 on C3 axial, 1.74